**Enthalpies of homolysis of CC(=O)OCS(=O)(=O)NCCN, computed (gas phase, 298.15 K, from a machine-learned potential, ±0.02 eV)**

| bond | radicals formed | enthalpy of homolysis (eV) |
| --- | --- | --- |
| N-H | CC(=O)OCS(=O)(=O)[N]CCN + [H] | 4.439 |
| C-H | [CH2]C(=O)OCS(=O)(=O)NCCN + [H] | 4.310 |
| C-H | CC(=O)O[CH]S(=O)(=O)NCCN + [H] | 4.298 |
| N-H | CC(=O)OCS(=O)(=O)NCC[NH] + [H] | 4.266 |
| C-O | C[C]=O + NCCNS(=O)(=O)C[O] | 4.212 |
| C-H | CC(=O)OCS(=O)(=O)N[CH]CN + [H] | 4.119 |
| C-C | [CH3] + NCCNS(=O)(=O)CO[C]=O | 4.085 |
| C-N | CC(=O)OCS([NH])(=O)=O + [CH2]CN | 4.004 |
| C-H | CC(=O)OCS(=O)(=O)NC[CH]N + [H] | 3.949 |
| C-N | [CH2]CNS(=O)(=O)COC(C)=O + [NH2] | 3.766 |
| C-O | CC([O])=O + [CH2]S(=O)(=O)NCCN | 3.721 |
| C-C | [CH2]NS(=O)(=O)COC(C)=O + [CH2]N | 3.399 |
| N-S | CC(=O)OC[S](=O)=O + [NH]CCN | 3.236 |
| C-S | [CH2]OC(C)=O + NCCN[S](=O)=O | 2.956 |